# Vibrations, calculated (isolated molecules, harmonic)

## C[S@](=O)[C@H]1CCC=C[C@H]1CCO, C9H16O2S

Frequencies (harmonic, cm-1): 106, 109, 130, 153, 170, 192, 212, 231, 244, 290, 312, 319, 353, 418, 430, 498, 537, 608, 626, 677, 694, 714, 779, 842, 868, 874, 928, 953, 956, 974, 988, 992, 1032, 1045, 1070, 1096, 1109, 1134, 1136, 1190, 1203, 1217, 1262, 1267, 1300, 1318, 1331, 1343, 1362, 1380, 1388, 1400, 1402, 1431, 1450, 1465, 1467, 1485, 1488, 1501, 1522, 1699, 2964, 3000, 3015, 3033, 3039, 3059, 3064, 3064, 3072, 3091, 3107, 3145, 3162, 3169, 3187, 3626
Zero-point energy: 152.2 kcal/mol
Entropy at 298.15 K (vibrations below 60 cm^-1 counted as 60): 449.4 J/(mol K)
Rotational constants (GHz): 1.119, 0.736, 0.585

## C[S@](=O)[C@H]1CCC=C[C@@H]1CCO, C9H16O2S

Frequencies (harmonic, cm-1): 70, 80, 143, 146, 175, 194, 223, 236, 245, 286, 304, 335, 353, 421, 458, 478, 510, 554, 670, 691, 704, 713, 804, 825, 890, 902, 930, 957, 965, 983, 992, 1005, 1043, 1053, 1078, 1094, 1116, 1120, 1125, 1187, 1210, 1222, 1242, 1269, 1282, 1304, 1320, 1338, 1376, 1376, 1379, 1393, 1403, 1423, 1458, 1473, 1485, 1488, 1498, 1499, 1524, 1700, 3010, 3016, 3024, 3029, 3035, 3044, 3049, 3061, 3070, 3086, 3102, 3145, 3155, 3162, 3174, 3603
Zero-point energy: 152.2 kcal/mol
Entropy at 298.15 K (vibrations below 60 cm^-1 counted as 60): 454.8 J/(mol K)
Rotational constants (GHz): 1.074, 0.730, 0.506

## C[S@](=O)[C@H]1CCC=C[C@@H]1[N+](=O)[O-], C7H11NO3S

Frequencies (harmonic, cm-1): 31, 57, 75, 119, 144, 200, 218, 244, 269, 289, 354, 366, 411, 479, 486, 548, 642, 684, 696, 703, 769, 810, 890, 900, 937, 950, 954, 993, 1002, 1016, 1061, 1101, 1112, 1125, 1179, 1202, 1243, 1269, 1295, 1304, 1334, 1369, 1376, 1386, 1396, 1424, 1456, 1473, 1484, 1501, 1614, 1706, 3026, 3047, 3063, 3064, 3078, 3094, 3116, 3154, 3161, 3172, 3197
Zero-point energy: 114.1 kcal/mol
Entropy at 298.15 K (vibrations below 60 cm^-1 counted as 60): 455.5 J/(mol K)
Rotational constants (GHz): 1.017, 0.766, 0.530

## C[S@](=O)[C@@H]1CCC=C[C@H]1[N+](=O)[O-], C7H11NO3S

Frequencies (harmonic, cm-1): 52, 59, 73, 128, 156, 227, 240, 245, 270, 281, 349, 399, 422, 434, 489, 568, 650, 695, 704, 710, 767, 806, 888, 902, 941, 947, 961, 983, 1000, 1011, 1063, 1101, 1106, 1125, 1181, 1199, 1228, 1273, 1305, 1315, 1338, 1375, 1379, 1385, 1395, 1427, 1451, 1486, 1487, 1503, 1612, 1709, 3028, 3046, 3047, 3073, 3083, 3085, 3102, 3153, 3160, 3172, 3191
Zero-point energy: 114.3 kcal/mol
Entropy at 298.15 K (vibrations below 60 cm^-1 counted as 60): 452.1 J/(mol K)
Rotational constants (GHz): 0.995, 0.847, 0.554